Calculated geometry (gas phase, Å, at the energy minimum)

21
C8H10N2S
H -0.62 -2.75 2.19
N -0.44 -2.48 0.10
H 0.32 4.16 -0.77
C 0.29 0.77 -0.75
C -0.82 -3.28 1.26
H 0.06 -1.06 -1.83
S -1.95 -0.58 1.26
H 1.89 -0.36 0.14
H -1.88 -3.52 1.23
C 2.22 1.76 0.29
H -0.26 -4.21 1.25
C -0.14 2.07 -1.00
N 1.81 3.01 0.05
C 0.64 3.14 -0.58
C -0.88 -1.30 0.02
C 1.51 0.62 -0.08
H -1.92 0.65 0.75
C -0.51 -0.43 -1.15
H 3.17 1.66 0.80
H -1.08 2.25 -1.51
H -1.42 -0.11 -1.67
SMILES: C/N=C(\S)Cc1ccncc1